# Calculated conformers (isolated molecules, atoms numbered as in the SMILES, hydrogens last, ±0.1 kcal/mol)

## C=C(OC)N(C(=O)Nc1ccnc(SC)c1)c1cccc(OC)c1

conformer	shape	energy above the lowest (kcal/mol)
1	C1-C2-O3-C4 -13°; C1-C2-N5-C6 114°; C2-N5-C6-O7 -15°; N5-C6-N8-C9 174°; C6-N8-C9-C10 2°	0.00
2	C1-C2-O3-C4 9°; C1-C2-N5-C6 58°; C2-N5-C6-O7 -174°; N5-C6-N8-C9 -178°; C6-N8-C9-C10 -180°	0.53
3	C1-C2-O3-C4 1°; C1-C2-N5-C6 -108°; C2-N5-C6-O7 -159°; N5-C6-N8-C9 -174°; C6-N8-C9-C10 -178°	0.63
4	C1-C2-O3-C4 -149°; C1-C2-N5-C6 59°; C2-N5-C6-O7 -172°; N5-C6-N8-C9 -177°; C6-N8-C9-C10 -5°	1.15
5	C1-C2-O3-C4 -137°; C1-C2-N5-C6 64°; C2-N5-C6-O7 19°; N5-C6-N8-C9 -172°; C6-N8-C9-C10 -6°	2.06

## CCO[C@H](c1nc(OC)c(C)o1)c1[nH]ccc1F

conformer	shape	energy above the lowest (kcal/mol)
1	C1-C2-O3-C4 179°; C2-O3-C4-C5 -168°; O3-C4-C5-N6 -83°; N6-C7-O8-C9 7°; O3-C4-C13-N14 78°; hydrogen bond N14-H···N6 2.22 Å	0.00
2	C1-C2-O3-C4 69°; C2-O3-C4-C5 -174°; O3-C4-C5-N6 -84°; N6-C7-O8-C9 -3°; O3-C4-C13-N14 76°; hydrogen bond N14-H···N6 2.23 Å	0.84
3	C1-C2-O3-C4 -176°; C2-O3-C4-C5 -64°; O3-C4-C5-N6 -68°; N6-C7-O8-C9 3°; O3-C4-C13-N14 79°; hydrogen bond N14-H···N6 2.30 Å	0.92
4	C1-C2-O3-C4 -175°; C2-O3-C4-C5 -64°; O3-C4-C5-N6 113°; N6-C7-O8-C9 23°; O3-C4-C13-N14 -25°	2.32

## CC(=O)OCc1c([N+](=O)[O-])cnc2nc(S[C@H]3C[C@H]3Cl)nnc12

conformer	shape	energy above the lowest (kcal/mol)
1	C1-C2-O4-C5 179°; C2-O4-C5-C6 -67°; O4-C5-C6-C7 -43°; C6-C7-N8-O9 -48°; N14-C15-S16-C17 -4°	0.00
2	C1-C2-O4-C5 -177°; C2-O4-C5-C6 -74°; O4-C5-C6-C7 109°; C6-C7-N8-O9 -143°; N14-C15-S16-C17 -5°	0.48
3	C1-C2-O4-C5 174°; C2-O4-C5-C6 -158°; O4-C5-C6-C7 49°; C6-C7-N8-O9 41°; N14-C15-S16-C17 -4°	0.49
4	C1-C2-O4-C5 -179°; C2-O4-C5-C6 -68°; O4-C5-C6-C7 -45°; C6-C7-N8-O9 -48°; N14-C15-S16-C17 174°	1.50
5	C1-C2-O4-C5 174°; C2-O4-C5-C6 -158°; O4-C5-C6-C7 48°; C6-C7-N8-O9 -140°; N14-C15-S16-C17 174°	1.73

## C=C[C@H](OC/C=C/P(C)C)N(C)C

conformer	shape	energy above the lowest (kcal/mol)
1	C1-C2-C3-O4 -135°; C2-C3-O4-C5 163°; C3-O4-C5-C6 -82°; O4-C5-C6-C7 -6°; C6-C7-P8-C9 -129°	0.00
2	C1-C2-C3-O4 2°; C2-C3-O4-C5 91°; C3-O4-C5-C6 77°; O4-C5-C6-C7 -120°; C6-C7-P8-C9 -127°	0.13
3	C1-C2-C3-O4 -4°; C2-C3-O4-C5 163°; C3-O4-C5-C6 -83°; O4-C5-C6-C7 -4°; C6-C7-P8-C9 -126°	0.57
4	C1-C2-C3-O4 -121°; C2-C3-O4-C5 74°; C3-O4-C5-C6 -178°; O4-C5-C6-C7 2°; C6-C7-P8-C9 -129°	1.12
5	C1-C2-C3-O4 -7°; C2-C3-O4-C5 116°; C3-O4-C5-C6 -78°; O4-C5-C6-C7 -123°; C6-C7-P8-C9 -133°	1.74